**Calculated heats of reaction (isolated molecules, 298.15 K, ±0.8 kcal/mol)**

reaction: heat of reaction (kcal/mol)
CC(=O)CN1CC1CC(=O)O + hydrogen cyanide (C#N) -> CC(O)(C#N)CN1CC1CC(=O)O: -11.6
CC(=O)CN1CC1CC(=O)O + chlorine (ClCl) -> O=C(O)CC1CN1CC(=O)CCl + hydrogen chloride (Cl): -25.3
CS(=O)c1ccc(B(O)O)cc1 + nitric acid (O[N+](=O)[O-]) -> CS(=O)c1ccc(B(O)O)cc1[N+](=O)[O-] + water (O): -28.1
CS(=O)c1ccc(B(O)O)cc1 + nitric acid (O[N+](=O)[O-]) -> CS(=O)c1ccc(B(O)O)c([N+](=O)[O-])c1 + water (O): -28.5
C=CC(OC(C)=O)c1ccccc1 + chlorine (ClCl) -> C=CC(OC(=O)CCl)c1ccccc1 + hydrogen chloride (Cl): -23.1
C=CC(OC(C)=O)c1ccccc1 + nitric acid (O[N+](=O)[O-]) -> C=CC(OC(C)=O)c1ccc([N+](=O)[O-])cc1 + water (O): -30.5